Computed bond dissociation enthalpies (isolated molecules, 298.15 K, ±0.5 kcal/mol):

COc1cccc(C=CCC#N)c1

| bond | radicals formed | bond dissociation enthalpy (kcal/mol) |
| --- | --- | --- |
| C-C | COc1c[c]ccc1 + [CH]=CCC#N | 117.5 |
| C-H | COc1[c]ccc(C=CCC#N)c1 + [H] | 112.9 |
| C-H | COc1cc[c]c(C=CCC#N)c1 + [H] | 112.9 |
| C-H | COc1c[c]cc(C=CCC#N)c1 + [H] | 112.6 |
| C-H | COc1[c]c(C=CCC#N)ccc1 + [H] | 112.0 |
| C-H | COc1cccc(C=[C]CC#N)c1 + [H] | 110.0 |
| C-H | COc1cccc([C]=CCC#N)c1 + [H] | 104.6 |
| C-O | C[O] + N#CCC=Cc1c[c]ccc1 | 101.9 |
| C-C | [CH2]C=Cc1cccc(OC)c1 + [C]#N | 101.1 |
| C-H | [CH2]Oc1cccc(C=CCC#N)c1 + [H] | 97.6 |
| C-C | [CH]=Cc1cccc(OC)c1 + [CH2]C#N | 93.8 |
| C-H | COc1cccc(C=C[CH]C#N)c1 + [H] | 77.1 |
| C-O | [CH3] + N#CCC=Cc1cccc([O])c1 | 65.6 |

COC(O)C(O)CCF

| bond | radicals formed | bond dissociation enthalpy (kcal/mol) |
| --- | --- | --- |
| C-F | [CH2]CC(O)C(O)OC + [F] | 114.0 |
| O-H | COC([O])C(O)CCF + [H] | 107.6 |
| O-H | COC(O)C([O])CCF + [H] | 107.6 |
| C-H | COC(O)C(O)[CH]CF + [H] | 101.8 |
| C-O | CO[CH]C(O)CCF + [OH] | 101.2 |
| C-H | COC(O)C(O)C[CH]F + [H] | 100.5 |
| C-H | CO[C](O)C(O)CCF + [H] | 99.5 |
| C-O | COC(O)[CH]CCF + [OH] | 98.4 |
| C-H | [CH2]OC(O)C(O)CCF + [H] | 98.0 |
| C-H | COC(O)[C](O)CCF + [H] | 94.7 |
| C-C | [CH2]C(O)C(O)OC + [CH2]F | 93.7 |
| C-O | C[O] + O[CH]C(O)CCF | 91.9 |
| C-C | COC(O)[CH]O + [CH2]CF | 88.9 |
| C-C | CO[CH]O + O[CH]CCF | 87.7 |
| C-O | [CH3] + [O]C(O)C(O)CCF | 84.5 |

CCc1ccc(S)[nH]1

| bond | radicals formed | bond dissociation enthalpy (kcal/mol) |
| --- | --- | --- |
| C-H | CCc1c[c]c(S)[nH]1 + [H] | 119.8 |
| C-H | CCc1[c]cc(S)[nH]1 + [H] | 119.1 |
| C-C | [CH2]C + Sc1cc[c][nH]1 | 109.6 |
| C-H | [CH2]Cc1ccc(S)[nH]1 + [H] | 101.2 |
| C-S | CCc1cc[c][nH]1 + [SH] | 95.8 |
| C-H | C[CH]c1ccc(S)[nH]1 + [H] | 85.0 |
| N-H | CCC1=CC=C(S)[N]1 + [H] | 84.9 |
| C-C | [CH3] + [CH2]c1ccc(S)[nH]1 | 74.8 |
| S-H | CCc1ccc([S])[nH]1 + [H] | 69.8 |

Cc1cc(S(C)(=O)=O)n[nH]1

| bond | radicals formed | bond dissociation enthalpy (kcal/mol) |
| --- | --- | --- |
| C-H | Cc1[c]c(S(C)(=O)=O)n[nH]1 + [H] | 122.8 |
| C-C | [CH3] + CS(=O)(=O)c1c[c][nH]n1 | 112.5 |
| N-H | CC1=CC(S(C)(=O)=O)=N[N]1 + [H] | 107.1 |
| C-H | [CH2]S(=O)(=O)c1cc(C)[nH]n1 + [H] | 104.8 |
| C-H | [CH2]c1cc(S(C)(=O)=O)n[nH]1 + [H] | 90.6 |
| C-S | Cc1c[c]n[nH]1 + C[S](=O)=O | 85.1 |
| C-S | Cc1cc([S](=O)=O)n[nH]1 + [CH3] | 73.1 |